**Computed reaction energies (isolated molecules, 298.15 K, ±1.5 to 3 kJ/mol)**

reaction: type | ΔH (kJ/mol) | Gibbs energy of reaction (kJ/mol)
- CSCC(F)F + chlorine, ClCl -> CSCC(F)(F)Cl + hydrogen chloride, Cl: chlorination of a saturated carbon | -121.6 | -118.0
- CSCC(F)F + hydrogen peroxide, OO -> CS(=O)CC(F)F + water, O: oxidation of the sulfur atom with hydrogen peroxide | -210.1 | -204.5
- O=[N+]([O-])C1CCN(S)C1 + chlorine, ClCl -> O=[N+]([O-])C1(Cl)CCN(S)C1 + hydrogen chloride, Cl: chlorination of a saturated carbon | -103.0 | -100.8
- O=[N+]([O-])C1CCN(S)C1 + 3 hydrogen, [H][H] -> NC1CCN(S)C1 + 2 water, O: reduction of the nitro group with hydrogen | -434.7 | -420.9
- C=COCC=CC + hydrogen bromide, Br -> C=COCCC(C)Br: addition of hydrogen bromide to the C=C bond | -75.5 | -29.3
- C=COCC=CC + methane, C -> C=CCOC=C + ethane, CC: exchange of groups with methane | 22.6 | 20.9
- [C-]#[N+]C[SiH3] + chlorine, ClCl -> [C-]#[N+]C([SiH3])Cl + hydrogen chloride, Cl: chlorination of a saturated carbon | -98.7 | -97.0
- [C-]#[N+]C[SiH3] -> N#CC[SiH3]: rearrangement of the isocyanide to the nitrile | -109.7 | -108.9
- C=CCC(C)C(=O)O + chlorine, ClCl -> C=CCC(CCl)C(=O)O + hydrogen chloride, Cl: chlorination of a saturated carbon | -116.7 | -113.8
- C=CCC(C)C(=O)O + methanol, CO -> C=CCC(C)C(=O)OC + water, O: esterification with methanol | -21.5 | -16.2
- C=C(C)CCCl + hydrogen bromide, Br -> CC(CBr)CCCl: addition of hydrogen bromide to the C=C bond | -68.6 | -21.5
- C=C(C)CCCl -> isoprene, C=CC(=C)C + hydrogen chloride, Cl: loss of hydrogen chloride | 45.0 | 2.5
- OB(O)C=CC=NBr + methane, C -> C=NBr + CC=CB(O)O: exchange of groups with methane | 41.2 | 33.2
- OB(O)C=CC=NBr + bromine, BrBr -> OB(O)C(Br)C(Br)C=NBr: addition of bromine to the C=C bond | -95.1 | -45.0
- c1nncc2c1CCS2 + nitric acid, O[N+](=O)[O-] -> O=[N+]([O-])c1nncc2c1CCS2 + water, O: nitration of the aromatic ring with nitric acid | -109.1 | -103.6
- c1nncc2c1CCS2 + nitric acid, O[N+](=O)[O-] -> O=[N+]([O-])c1nncc2c1SCC2 + water, O: nitration of the aromatic ring with nitric acid | -110.6 | -104.3